**Computed bonds broken and formed (isolated molecules, 298.15 K, bond dissociation enthalpies in kcal/mol, ±0.6 kcal/mol)**

CSCOc1cccc(CN)c1 + methane, C → CCSC + NCc1cccc(O)c1; broken C-O in CSCOc1cccc(CN)c1 58.8, C-H in methane, C 104.7; formed C-C in CCSC 81.9, O-H in NCc1cccc(O)c1 87.3; ΔH 163.5 - 169.2 = -5.7 kcal/mol